# Computed geometry (gas phase, Å, at the energy minimum)

15
C5H6BrNOS
C -0.8480 0.0100 0.0213
C -3.0948 -0.0201 0.2833
C -1.9174 -0.1968 0.9421
C 2.7586 -0.0641 0.0934
S -2.8078 0.3723 -1.3554
H 2.8540 -1.0675 0.5028
Br -4.8157 -0.1644 0.9808
H 3.5528 0.0899 -0.6351
C 1.4190 0.1135 -0.5717
O 0.4179 -0.1087 0.4331
H 2.8854 0.6543 0.9005
H -1.8004 -0.4503 1.9818
H 1.2661 -0.5980 -1.3827
N -1.1621 0.3134 -1.2158
H 1.2925 1.1165 -0.9784
SMILES: CCOc1cc(Br)sn1